## Conformers (computed, gas phase, atoms numbered as in the SMILES, hydrogens last, ±0.1 kcal/mol)

### O=C(Nc1nnsn1)[C@]12CCCN[C@@H]1[C@H]1NCNCC[C@@H]1CN2

conformer: shape | energy above the lowest (kcal/mol)
1: O1-C2-N3-C4 0°; C2-N3-C4-N5 178°; O1-C2-C9-C10 -84°; C2 on C9 axial; N23 on C9 equatorial; C15 on C14 equatorial; C2 on C9 axial; C10 on C9 equatorial; N13 on C14 equatorial; N16 on C15 equatorial; C20 on C21 equatorial; hydrogen bond N3-H···N13 1.86 Å | 0.00
2: O1-C2-N3-C4 1°; C2-N3-C4-N5 176°; O1-C2-C9-C10 -85°; C2 on C9 axial; N23 on C9 equatorial; C15 on C14 equatorial; C2 on C9 axial; C10 on C9 equatorial; N13 on C14 equatorial; N16 on C15 equatorial; C20 on C21 equatorial; hydrogen bond N3-H···N13 1.86 Å | 0.67
3: O1-C2-N3-C4 0°; C2-N3-C4-N5 -31°; O1-C2-C9-C10 -81°; C2 on C9 axial; N23 on C9 equatorial; C15 on C14 equatorial; C2 on C9 axial; C10 on C9 equatorial; N13 on C14 equatorial; N16 on C15 equatorial; C20 on C21 equatorial; hydrogen bond N3-H···N13 1.87 Å | 1.63
4: O1-C2-N3-C4 2°; C2-N3-C4-N5 -35°; O1-C2-C9-C10 98°; C2 on C9 axial; N23 on C9 equatorial; C15 on C14 equatorial; C2 on C9 axial; C10 on C9 equatorial; N13 on C14 equatorial; N16 on C15 equatorial; C20 on C21 equatorial; hydrogen bond N3-H···N23 2.11 Å; hydrogen bond N13-H···O1 2.16 Å | 4.66

### Cc1ccc(NC(=S)NCl)cc1

1: C4-C5-N6-C7 141°; C5-N6-C7-S8 2°; N6-C7-N9-Cl10 30° | 0.00
2: C4-C5-N6-C7 147°; C5-N6-C7-S8 2°; N6-C7-N9-Cl10 -28° | 0.40
3: C4-C5-N6-C7 32°; C5-N6-C7-S8 -158°; N6-C7-N9-Cl10 47° | 2.00
4: C4-C5-N6-C7 -128°; C5-N6-C7-S8 178°; N6-C7-N9-Cl10 166° | 3.92
5: C4-C5-N6-C7 49°; C5-N6-C7-S8 1°; N6-C7-N9-Cl10 173° | 6.40

### CN[C@H](O[C@]1(Br)CCC[C@@H](C(F)F)S1)S(=O)(=O)c1ccccc1

1: C1-N2-C3-O4 -75°; N2-C3-O4-C5 125°; C3-O4-C5-Br6 -69°; C9-C10-C11-F12 -180°; N2-C3-S15-O16 167°; O4 on C5 axial; Br6 on C5 equatorial; C11 on C10 equatorial | 0.00
2: C1-N2-C3-O4 59°; N2-C3-O4-C5 81°; C3-O4-C5-Br6 -71°; C9-C10-C11-F12 -61°; N2-C3-S15-O16 78°; O4 on C5 axial; Br6 on C5 equatorial; C11 on C10 equatorial | 0.92
3: C1-N2-C3-O4 -161°; N2-C3-O4-C5 90°; C3-O4-C5-Br6 60°; C9-C10-C11-F12 -178°; N2-C3-S15-O16 -43°; O4 on C5 axial; Br6 on C5 equatorial; C11 on C10 equatorial | 3.43
4: C1-N2-C3-O4 -160°; N2-C3-O4-C5 91°; C3-O4-C5-Br6 62°; C9-C10-C11-F12 -63°; N2-C3-S15-O16 -44°; O4 on C5 axial; Br6 on C5 equatorial; C11 on C10 equatorial | 3.81
5: C1-N2-C3-O4 -145°; N2-C3-O4-C5 92°; C3-O4-C5-Br6 61°; C9-C10-C11-F12 -62°; N2-C3-S15-O16 -180°; O4 on C5 axial; Br6 on C5 equatorial; C11 on C10 equatorial | 6.00